Computed deprotonation enthalpies (isolated molecules, 298.15 K, machine-learned potential, ±0.5 kcal/mol)

**NC(=O)c1ncccc1C(=O)O**

ion formed	atom	deprotonation enthalpy (kcal/mol)
NC(=O)c1ncccc1C(=O)[O-]	O	332.0

**NC(=O)c1ncccc1O**

ion formed	atom	deprotonation enthalpy (kcal/mol)
NC(=O)c1ncccc1[O-]	O	351.2

**NCc1cccnc1 (3-aminomethylpyridine)**

ion formed	atom	deprotonation enthalpy (kcal/mol)
[NH-]Cc1cccnc1	N	387.2